# Reaction thermochemistry (calculated, gas phase, 298.15 K, from a machine-learned potential, ±4 kJ/mol)

{"reaction": "BrCC(Br)c1nc(Cc2ccccc2)cs1 ⇌ C=Cc1nc(Cc2ccccc2)cs1 + BrBr", "type": "reverse of the addition of bromine to the C=C bond", "heat_of_reaction_kj_per_mol": 107.3, "delta_g_kj_per_mol": 57.8}